**Calculated bond lengths and angles (gas phase, atoms numbered as in the SMILES, hydrogens last)**

CN(CP(C)C)C(=O)CCO:

| bond | length (Å) |
| --- | --- |
| C1-N2 | 1.450 |
| N2-C3 | 1.453 |
| C3-P4 | 1.857 |
| P4-C5 | 1.833 |
| P4-C6 | 1.836 |
| N2-C7 | 1.356 |
| C7=O8 | 1.230 |
| C7-C9 | 1.517 |
| C9-C10 | 1.520 |
| C10-O11 | 1.411 |

| angle | value (degrees) |
| --- | --- |
| C1-N2-C3 | 116.3 |
| C1-N2-C7 | 124.4 |
| C3-N2-C7 | 119.1 |
| N2-C3-P4 | 111.8 |
| C3-P4-C5 | 98.9 |
| C3-P4-C6 | 97.2 |
| C5-P4-C6 | 99.9 |
| N2-C7-O8 | 121.5 |
| N2-C7-C9 | 117.7 |
| O8-C7-C9 | 120.8 |
| C7-C9-C10 | 110.9 |
| C9-C10-O11 | 112.1 |

N[C@@H]1C[C@@H](Cc2ccccc2)C(=O)O1:

| bond | length (Å) |
| --- | --- |
| N1-C2 | 1.415 |
| C2-C3 | 1.524 |
| C3-C4 | 1.524 |
| C4-C5 | 1.540 |
| C5-C6 | 1.504 |
| C6:C7 | 1.397 |
| C7:C8 | 1.390 |
| C8:C9 | 1.391 |
| C9:C10 | 1.390 |
| C10:C11 | 1.391 |
| C4-C12 | 1.521 |
| C12=O13 | 1.199 |
| C12-O14 | 1.347 |
| O14-C2 | 1.466 |
| C11:C6 | 1.395 |

| angle | value (degrees) |
| --- | --- |
| N1-C2-C3 | 113.0 |
| N1-C2-O14 | 112.2 |
| C3-C2-O14 | 104.3 |
| C2-C3-C4 | 104.5 |
| C3-C4-C5 | 115.4 |
| C3-C4-C12 | 102.9 |
| C5-C4-C12 | 110.2 |
| C4-C5-C6 | 113.3 |
| C5-C6-C7 | 120.5 |
| C5-C6-C11 | 120.8 |
| C7-C6-C11 | 118.7 |
| C6-C7-C8 | 120.6 |
| C7-C8-C9 | 120.2 |
| C8-C9-C10 | 119.6 |

O=[N+]([O-])c1ccncc1O:

| bond | length (Å) |
| --- | --- |
| O1=N2 | 1.214 |
| N2-O3 | 1.238 |
| N2-C4 | 1.454 |
| C4:C5 | 1.393 |
| C5:C6 | 1.378 |
| C6:N7 | 1.345 |
| N7:C8 | 1.320 |
| C8:C9 | 1.407 |
| C9-O10 | 1.335 |
| C9:C4 | 1.394 |

| angle | value (degrees) |
| --- | --- |
| O1-N2-O3 | 123.7 |
| O1-N2-C4 | 118.6 |
| O3-N2-C4 | 117.6 |
| N2-C4-C5 | 118.6 |
| N2-C4-C9 | 121.2 |
| C5-C4-C9 | 120.2 |
| C4-C5-C6 | 118.2 |
| C5-C6-N7 | 122.9 |
| C6-N7-C8 | 118.2 |
| N7-C8-C9 | 124.2 |
| C8-C9-O10 | 117.6 |
| C8-C9-C4 | 116.2 |
| O10-C9-C4 | 126.1 |